## Calculated bonds broken and formed (gas phase, 298.15 K, bond dissociation enthalpies in kcal/mol, machine-learned potential, ±0.6 kcal/mol)

COC(=O)C=COC(C)=O + chlorine (ClCl) -> COC(=O)C=CCl + CC(=O)OCl
Broken: C-O in COC(=O)C=COC(C)=O 102.0, Cl-Cl in chlorine (ClCl) 57.8
Formed: C-Cl in COC(=O)C=CCl 95.9, O-Cl in CC(=O)OCl 47.0
ΔH = 159.8 - 142.9 = 16.9 kcal/mol

CC(=O)N1CCC(c2ccccc2)C1 + chlorine (ClCl) -> hydrogen chloride (Cl) + CC(=O)N1CC(Cl)C(c2ccccc2)C1
Broken: H-C in CC(=O)N1CCC(c2ccccc2)C1 98.9, Cl-Cl in chlorine (ClCl) 57.8
Formed: H-Cl in hydrogen chloride (Cl) 103.0, C-Cl in CC(=O)N1CC(Cl)C(c2ccccc2)C1 84.3
ΔH = 156.7 - 187.3 = -30.6 kcal/mol